Enthalpies of homolysis (calculated, isolated molecules, 298.15 K, some bonds left out, machine-learned potential, ±2 kJ/mol):

C=CN1CCOC(F)C1

bond: radicals formed | enthalpy of homolysis (kJ/mol)
C-H: C=CN1[CH]C(F)OCC1 + hydrogen atom, [H] | 377.1
C-H: C=CN1[CH]COC(F)C1 + hydrogen atom, [H] | 385.7
C-N: vinyl radical, [CH]=C + FC1C[N]CCO1 | 404.8
C-H: C=CN1C[CH]OC(F)C1 + hydrogen atom, [H] | 415.0
C-H: C=CN1CCO[C](F)C1 + hydrogen atom, [H] | 415.3
C-H: C=[C]N1CCOC(F)C1 + hydrogen atom, [H] | 450.7
C-H: [CH]=CN1CCOC(F)C1 + hydrogen atom, [H] | 470.6
C-F: C=CN1C[CH]OCC1 + fluorine atom, [F] | 492.0

C=CN1CCOC(N)C1

C-N: C=CN1C[CH]OCC1 + amino radical, [NH2] | 381.6
C-H: C=CN1[CH]C(N)OCC1 + hydrogen atom, [H] | 383.8
C-H: C=CN1[CH]COC(N)C1 + hydrogen atom, [H] | 385.6
C-H: C=CN1CCO[C](N)C1 + hydrogen atom, [H] | 399.8
C-N: vinyl radical, [CH]=C + NC1C[N]CCO1 | 405.1
C-H: C=CN1C[CH]OC(N)C1 + hydrogen atom, [H] | 405.9
N-H: C=CN1CCOC([NH])C1 + hydrogen atom, [H] | 431.6
C-H: C=[C]N1CCOC(N)C1 + hydrogen atom, [H] | 450.1
C-H: [CH]=CN1CCOC(N)C1 + hydrogen atom, [H] | 470.3

CC(=O)C1CNCCO1

C-C: acetyl radical, C[C]=O + [CH]1CNCCO1 | 337.7
C-C: methyl radical, [CH3] + O=[C]C1CNCCO1 | 356.1
C-H: CC(=O)C1[CH]NCCO1 + hydrogen atom, [H] | 384.9
C-H: CC(=O)C1CN[CH]CO1 + hydrogen atom, [H] | 385.5
N-H: CC(=O)C1C[N]CCO1 + hydrogen atom, [H] | 395.9
C-H: [CH2]C(=O)C1CNCCO1 + hydrogen atom, [H] | 399.6
C-H: CC(=O)C1CNC[CH]O1 + hydrogen atom, [H] | 405.1

CC(C)N1CCOCC1

C-N: isopropyl radical, C[CH]C + C1COCC[N]1 | 327.3
C-C: methyl radical, [CH3] + C[CH]N1CCOCC1 | 339.5
C-H: C[C](C)N1CCOCC1 + hydrogen atom, [H] | 384.7
C-H: CC(C)N1[CH]COCC1 + hydrogen atom, [H] | 384.8
C-H: CC(C)N1C[CH]OCC1 + hydrogen atom, [H] | 405.1
C-H: [CH2]C(C)N1CCOCC1 + hydrogen atom, [H] | 423.2